**Enthalpies of homolysis of C=CC(O)CC(C=C)C(F)(F)F (calculated, gas phase, 298.15 K, ±0.5 kcal/mol)**

| bond | radicals formed | enthalpy of homolysis (kcal/mol) |
| --- | --- | --- |
| C-F | C=CC(O)CC(C=C)[C](F)F + [F] | 127.7 |
| C-H | [CH]=CC(CC(O)C=C)C(F)(F)F + [H] | 111.9 |
| C-H | [CH]=CC(O)CC(C=C)C(F)(F)F + [H] | 111.3 |
| C-H | C=[C]C(O)CC(C=C)C(F)(F)F + [H] | 109.5 |
| C-H | C=[C]C(CC(O)C=C)C(F)(F)F + [H] | 109.4 |
| O-H | C=CC([O])CC(C=C)C(F)(F)F + [H] | 107.2 |
| C-H | C=CC(O)[CH]C(C=C)C(F)(F)F + [H] | 101.6 |
| C-C | C=CC(O)C[CH]C(F)(F)F + [CH]=C | 101.4 |
| C-C | [CH]=C + C=CC(C[CH]O)C(F)(F)F | 97.9 |
| C-H | C=C[C](CC(O)C=C)C(F)(F)F + [H] | 88.5 |
| C-C | C=C[CH]CC(O)C=C + F[C](F)F | 86.4 |
| C-O | C=C[CH]CC(C=C)C(F)(F)F + [OH] | 83.1 |
| C-H | C=C[C](O)CC(C=C)C(F)(F)F + [H] | 79.5 |
| C-C | [CH2]C(O)C=C + C=C[CH]C(F)(F)F | 78.6 |
| C-C | C=C[CH]O + [CH2]C(C=C)C(F)(F)F | 73.3 |